Conformers of C#C[C@@H](C=C)N/C=C/C1CCC1 (computed, gas phase, atoms numbered as in the SMILES, hydrogens last, ±0.1 kcal/mol)

| conformer | shape | relative energy (kcal/mol) |
| --- | --- | --- |
| 1 | C2-C3-C4-C5 3°; C2-C3-N6-C7 64°; C3-N6-C7-C8 12°; C7-C8-C9-C10 130° | 0.00 |
| 2 | C2-C3-C4-C5 0°; C2-C3-N6-C7 64°; C3-N6-C7-C8 -141°; C7-C8-C9-C10 127° | 0.59 |
| 3 | C2-C3-C4-C5 3°; C2-C3-N6-C7 65°; C3-N6-C7-C8 10°; C7-C8-C9-C10 116° | 0.75 |
| 4 | C2-C3-C4-C5 139°; C2-C3-N6-C7 65°; C3-N6-C7-C8 12°; C7-C8-C9-C10 130° | 0.90 |
| 5 | C2-C3-C4-C5 121°; C2-C3-N6-C7 164°; C3-N6-C7-C8 -5°; C7-C8-C9-C10 -129° | 1.59 |